**Vibrations (calculated, gas phase, harmonic)**

CP(C)[C@H]1CCc2nccnc21, C9H13N2P:

Harmonic vibrations (cm^-1): 51, 75, 101, 176, 182, 198, 210, 224, 271, 287, 318, 431, 439, 526, 562, 618, 653, 689, 712, 730, 752, 813, 831, 864, 876, 884, 897, 925, 934, 968, 983, 1028, 1046, 1076, 1134, 1138, 1184, 1201, 1234, 1254, 1274, 1314, 1317, 1332, 1347, 1351, 1415, 1463, 1465, 1475, 1480, 1480, 1496, 1504, 1594, 1618, 3024, 3028, 3048, 3052, 3059, 3107, 3112, 3114, 3120, 3130, 3141, 3181, 3198
Zero-point energy: 129.7 kcal/mol
Entropy at 298.15 K (vibrations below 60 cm^-1 counted as 60): 445.2 J/(mol K)
Rotational constants (GHz): 1.554, 0.633, 0.494

N#CC[C@@H]1CC[C@H](S)CC1, C8H13NS:

Harmonic vibrations (cm^-1): 45, 90, 140, 187, 213, 231, 271, 326, 350, 372, 405, 420, 454, 540, 614, 727, 796, 802, 874, 901, 912, 938, 942, 961, 999, 1031, 1061, 1101, 1110, 1147, 1168, 1212, 1226, 1262, 1291, 1302, 1313, 1324, 1366, 1373, 1377, 1385, 1395, 1408, 1476, 1488, 1496, 1500, 1507, 2296, 2691, 3020, 3025, 3028, 3032, 3039, 3052, 3063, 3074, 3084, 3094, 3098, 3110
Zero-point energy: 123.7 kcal/mol
Entropy at 298.15 K (vibrations below 60 cm^-1 counted as 60): 416.9 J/(mol K)
Rotational constants (GHz): 2.293, 0.590, 0.541

C[C@H](O[C@]1(OCc2ccccc2)NC[C@H]2CSCS[C@@H]2N1)[N+](=O)[O-], C15H21N3O4S2:

Harmonic vibrations (cm^-1): 15, 25, 34, 44, 48, 52, 67, 83, 103, 124, 165, 181, 207, 228, 238, 250, 271, 281, 287, 301, 328, 342, 345, 351, 393, 408, 410, 441, 463, 495, 538, 557, 573, 609, 628, 648, 659, 688, 706, 710, 751, 755, 762, 780, 791, 800, 804, 834, 846, 857, 861, 871, 902, 934, 953, 977, 990, 1003, 1007, 1019, 1024, 1048, 1052, 1060, 1082, 1099, 1108, 1112, 1138, 1141, 1150, 1172, 1176, 1182, 1198, 1200, 1208, 1216, 1242, 1244, 1257, 1274, 1299, 1300, 1323, 1338, 1339, 1352, 1365, 1386, 1393, 1395, 1400, 1403, 1430, 1434, 1466, 1483, 1489, 1492, 1495, 1497, 1508, 1526, 1535, 1620, 1636, 1656, 2976, 3028, 3044, 3050, 3054, 3060, 3062, 3094, 3106, 3115, 3125, 3132, 3150, 3158, 3172, 3179, 3187, 3196, 3206, 3499, 3509
Zero-point energy: 228.5 kcal/mol
Entropy at 298.15 K (vibrations below 60 cm^-1 counted as 60): 659.5 J/(mol K)
Rotational constants (GHz): 0.338, 0.124, 0.106

C[C@H](O[C@]1(OCc2ccccc2)NC[C@@H]2CSCS[C@H]2N1)[N+](=O)[O-], C15H21N3O4S2:

Harmonic vibrations (cm^-1): 24, 26, 32, 37, 44, 59, 67, 93, 111, 122, 161, 180, 194, 221, 234, 238, 263, 272, 283, 312, 333, 339, 363, 376, 390, 408, 423, 453, 475, 495, 529, 546, 578, 598, 626, 642, 673, 681, 700, 710, 724, 744, 751, 761, 779, 792, 808, 818, 834, 846, 864, 877, 893, 926, 954, 976, 993, 1009, 1017, 1018, 1030, 1047, 1056, 1083, 1088, 1105, 1108, 1114, 1128, 1142, 1152, 1160, 1173, 1175, 1192, 1201, 1206, 1215, 1236, 1246, 1264, 1270, 1309, 1323, 1326, 1331, 1341, 1353, 1359, 1386, 1388, 1399, 1402, 1410, 1427, 1456, 1471, 1485, 1485, 1489, 1491, 1496, 1500, 1501, 1535, 1623, 1635, 1655, 2993, 3034, 3042, 3042, 3050, 3059, 3073, 3095, 3098, 3103, 3136, 3137, 3150, 3156, 3166, 3183, 3191, 3199, 3208, 3506, 3539
Zero-point energy: 228.5 kcal/mol
Entropy at 298.15 K (vibrations below 60 cm^-1 counted as 60): 658.6 J/(mol K)
Rotational constants (GHz): 0.253, 0.171, 0.118

C[C@H](O[C@@]1(OCc2ccccc2)NC[C@H]2CSCS[C@H]2N1)[N+](=O)[O-], C15H21N3O4S2:

Harmonic vibrations (cm^-1): 26, 33, 41, 46, 60, 62, 80, 101, 114, 129, 145, 200, 203, 224, 231, 248, 275, 294, 302, 310, 328, 338, 350, 394, 410, 414, 422, 428, 454, 490, 548, 564, 592, 623, 626, 635, 645, 684, 697, 707, 713, 724, 732, 754, 756, 786, 804, 824, 829, 859, 866, 869, 884, 930, 950, 955, 983, 994, 1007, 1018, 1022, 1029, 1037, 1049, 1062, 1083, 1088, 1107, 1134, 1140, 1146, 1167, 1174, 1177, 1198, 1203, 1209, 1234, 1240, 1249, 1265, 1293, 1305, 1320, 1326, 1333, 1344, 1355, 1359, 1366, 1387, 1399, 1404, 1410, 1425, 1459, 1461, 1466, 1488, 1496, 1501, 1506, 1514, 1524, 1533, 1615, 1633, 1653, 3015, 3021, 3046, 3058, 3061, 3068, 3072, 3094, 3118, 3124, 3132, 3138, 3154, 3157, 3175, 3180, 3188, 3196, 3207, 3518, 3600
Zero-point energy: 228.6 kcal/mol
Entropy at 298.15 K (vibrations below 60 cm^-1 counted as 60): 651.5 J/(mol K)
Rotational constants (GHz): 0.273, 0.211, 0.173